Conformers (computed, isolated molecules, atoms numbered as in the SMILES, hydrogens last, ±0.4 kJ/mol):

N#CCC(=N)S:

conformer: shape | energy above the lowest (kJ/mol)
1: C2-C3-C4-N5 137°; C3-C4-S6-H10 18° | 0.0
2: C2-C3-C4-N5 131°; C3-C4-S6-H10 -174° | 4.7
3: C2-C3-C4-N5 -126°; C3-C4-S6-H10 177° | 9.7
4: C2-C3-C4-N5 135°; C3-C4-S6-H10 13° | 11.2

N#CCC(=N)c1ccc(N)cc1:

1: C2-C3-C4-N5 1°; C3-C4-C6-C7 179°; C8-C9-N10-H18 -25° | 0.0
2: C2-C3-C4-N5 115°; C3-C4-C6-C7 -1°; C8-C9-N10-H18 -158° | 7.1

N#CCCC(=N)C(F)F:

1: C2-C3-C4-C5 -178°; C3-C4-C5-N6 0°; C4-C5-C7-F8 58° | 0.0
2: C2-C3-C4-C5 -64°; C3-C4-C5-N6 84°; C4-C5-C7-F8 56° | 2.9
3: C2-C3-C4-C5 61°; C3-C4-C5-N6 68°; C4-C5-C7-F8 -59° | 2.9
4: C2-C3-C4-C5 177°; C3-C4-C5-N6 -91°; C4-C5-C7-F8 -57° | 6.3
5: C2-C3-C4-C5 179°; C3-C4-C5-N6 80°; C4-C5-C7-F8 55° | 6.7

N#CCCC(=N)[C@@H]1CO1:

1: C2-C3-C4-C5 179°; C3-C4-C5-N6 -3°; C4-C5-C7-C8 -115°; hydrogen bond N6-H···O9 2.26 Å | 0.0
2: C2-C3-C4-C5 -62°; C3-C4-C5-N6 -64°; C4-C5-C7-C8 -109°; hydrogen bond N6-H···O9 2.27 Å | 2.4
3: C2-C3-C4-C5 67°; C3-C4-C5-N6 50°; C4-C5-C7-C8 44° | 5.3
4: C2-C3-C4-C5 179°; C3-C4-C5-N6 1°; C4-C5-C7-C8 112° | 14.9

N#CCCC(=N)F:

1: C2-C3-C4-C5 -179°; C3-C4-C5-N6 122° | 0.0
2: C2-C3-C4-C5 -67°; C3-C4-C5-N6 117° | 0.8
3: C2-C3-C4-C5 76°; C3-C4-C5-N6 122° | 8.3

N#Cc1ccc(C(=N)CC2CC2)cc1:

1: C5-C6-C7-N8 -175°; C6-C7-C9-C10 175°; C7-C9-C10-C11 151° | 0.0
2: C5-C6-C7-N8 10°; C6-C7-C9-C10 71°; C7-C9-C10-C11 149° | 4.9
3: C5-C6-C7-N8 -36°; C6-C7-C9-C10 -61°; C7-C9-C10-C11 -146° | 8.5
4: C5-C6-C7-N8 44°; C6-C7-C9-C10 72°; C7-C9-C10-C11 -85° | 9.8